Reaction enthalpies from bond strengths, calculated (gas phase, 298.15 K, bond dissociation enthalpies in kcal/mol, ±0.5 kcal/mol):

O=Cc1cc2ccc(Br)cc2o1 + Br (hydrogen bromide) -> BrBr (bromine) + O=Cc1cc2ccccc2o1; broken Br-C in O=Cc1cc2ccc(Br)cc2o1 81.7, Br-H in Br (hydrogen bromide) 87.2; formed Br-Br in BrBr (bromine) 46.0, C-H in O=Cc1cc2ccccc2o1 113.2; ΔH 168.9 - 159.2 = 9.7 kcal/mol

OC1(C(F)(F)F)CCC1S + N (ammonia) -> NO (hydroxylamine) + FC(F)(F)C1CCC1S; broken O-C in OC1(C(F)(F)F)CCC1S 100.4, N-H in N (ammonia) 107.2; formed O-N in NO (hydroxylamine) 63.6, C-H in FC(F)(F)C1CCC1S 102.2; ΔH 207.6 - 165.8 = 41.8 kcal/mol